Enthalpies of isomers, calculated (gas phase, 298.15 K, from a machine-learned potential, ±0.3 kcal/mol)

C8H12OS

isomer	enthalpy above the lowest of these (kcal/mol)
C=C/C=C(\CC)C(=O)SC	0.0
C=C/C=C(/CC)C(=O)SC	2.0

C13H15FN6O3S

isomer	enthalpy above the lowest of these (kcal/mol)
C[C@@H](Oc1cnc(F)nn1)O[C@@]1(/C=N/c2ncsn2)CCCCO1	0.0
C[C@@H](Oc1cnc(F)nn1)O[C@@]1(/C=N\c2ncsn2)CCCCO1	1.0
C[C@@H](Oc1cnc(F)nn1)O[C@]1(/C=N\c2ncsn2)CCCCO1	3.6

C10H17ClN4OS2

isomer	enthalpy above the lowest of these (kcal/mol)
Nc1nc([C@@](CO)(CCl)CNC[C@H]2C[C@@H]2S)ns1	0.0
Nc1nc([C@@](CO)(CCl)CNC[C@H]2C[C@H]2S)ns1	1.0
Nc1nc([C@@](CO)(CCl)CNC[C@@H]2C[C@@H]2S)ns1	1.1
Nc1nc([C@@](CO)(CCl)CNC[C@@H]2C[C@H]2S)ns1	2.6